Calculated tautomers (gas phase, 298.15 K, from a machine-learned potential, ±1.4 kJ/mol):

| tautomer A | tautomer B | ΔH (A to B) (kJ/mol) | ΔG (A to B) (kJ/mol) | B at equilibrium (%) |
| --- | --- | --- | --- | --- |
| COC(O)=CC(O)C#N | COC(=O)CC(O)C#N | -111.2 | -108.4 | >99 |
| CCCCC=O | CCCC=CO | 35.6 | 36.5 | <1 |
| C=C(O)CC1C=CC1 | CC(=O)CC1C=CC1 | -49.1 | -52.1 | >99 |
| CC(O)=CC1C=CC1 | CC(=O)CC1C=CC1 | -41.6 | -45.5 | >99 |
| CC#CC=C(S)OCS | CC#CCC(=S)OCS | -36.0 | -33.5 | >99 |
| NC(=O)C=C(S)Cl | NC(=O)CC(=S)Cl | 12.7 | 11.1 | 1 |
| N=C(O)CC(=S)Cl | NC(=O)CC(=S)Cl | -45.5 | -48.1 | >99 |
| N=C(O)C=C(S)Cl | NC(=O)CC(=S)Cl | -47.7 | -52.8 | >99 |
| NC(O)=CC(=S)Cl | NC(=O)CC(=S)Cl | -10.5 | -15.9 | >99 |